**Electron affinities of radicals, calculated (isolated molecules, 298.15 K, ±0.03 eV)**

| radical | anion | electron affinity (eV) |
| --- | --- | --- |
| [CH2]C(=O)Nc1cccc(C(=O)C[N+](=O)[O-])c1 | [CH2-]C(=O)Nc1cccc(C(=O)C[N+](=O)[O-])c1 | 2.506 |
| CC(=O)[N]c1cccc(C(=O)C[N+](=O)[O-])c1 | CC(=O)[N-]c1cccc(C(=O)C[N+](=O)[O-])c1 | 3.383 |